Conformers (computed, isolated molecules, atoms numbered as in the SMILES, hydrogens last, ±0.4 kJ/mol)

**CCCSC[N+](=O)[O-]**

conformer: shape, energy above the lowest (kJ/mol)
1: C1-C2-C3-S4 177°; C2-C3-S4-C5 65°; C3-S4-C5-N6 69°; S4-C5-N6-O7 93°, 0.00
2: C1-C2-C3-S4 -59°; C2-C3-S4-C5 -63°; C3-S4-C5-N6 -70°; S4-C5-N6-O7 85°, 0.86
3: C1-C2-C3-S4 179°; C2-C3-S4-C5 176°; C3-S4-C5-N6 76°; S4-C5-N6-O7 96°, 1.79
4: C1-C2-C3-S4 -59°; C2-C3-S4-C5 -69°; C3-S4-C5-N6 80°; S4-C5-N6-O7 44°, 3.17
5: C1-C2-C3-S4 -65°; C2-C3-S4-C5 -95°; C3-S4-C5-N6 68°; S4-C5-N6-O7 81°, 3.56

**O=C(O)[C@@H](N[C@@H]1CO1)c1ccc([N+](=O)[O-])cc1**

1: O1-C2-O3-H18 0°; O1-C2-C4-N5 9°; C2-C4-N5-C6 -159°; C4-N5-C6-C7 139°; C2-C4-C9-C10 99°, 0.00
2: O1-C2-O3-H18 -3°; O1-C2-C4-N5 139°; C2-C4-N5-C6 -74°; C4-N5-C6-C7 142°; C2-C4-C9-C10 50°, 7.12
3: O1-C2-O3-H18 0°; O1-C2-C4-N5 -144°; C2-C4-N5-C6 -169°; C4-N5-C6-C7 140°; C2-C4-C9-C10 105°, 8.38
4: O1-C2-O3-H18 -1°; O1-C2-C4-N5 -32°; C2-C4-N5-C6 172°; C4-N5-C6-C7 141°; C2-C4-C9-C10 131°, 11.38
5: O1-C2-O3-H18 -3°; O1-C2-C4-N5 133°; C2-C4-N5-C6 -69°; C4-N5-C6-C7 144°; C2-C4-C9-C10 108°, 12.77

**CC(C)CSSC[SiH3]**

1: C1-C2-C4-S5 173°; C2-C4-S5-S6 -67°; C4-S5-S6-C7 -84°; S5-S6-C7-Si8 -177°, 0.00
2: C1-C2-C4-S5 176°; C2-C4-S5-S6 -65°; C4-S5-S6-C7 94°; S5-S6-C7-Si8 177°, 0.10
3: C1-C2-C4-S5 176°; C2-C4-S5-S6 -64°; C4-S5-S6-C7 93°; S5-S6-C7-Si8 173°, 0.15
4: C1-C2-C4-S5 64°; C2-C4-S5-S6 62°; C4-S5-S6-C7 84°; S5-S6-C7-Si8 -108°, 3.71